**Conformers (computed, gas phase, atoms numbered as in the SMILES, hydrogens last, from a machine-learned potential, ±0.004 eV)**

Cc1ccc(/C=C/C=C/C=C/C2CCC2)cc1:

| conformer | shape | ΔE (eV) |
| --- | --- | --- |
| 1 | C4-C5-C6-C7 -173°; C6-C7-C8-C9 -179°; C8-C9-C10-C11 -179°; C10-C11-C12-C13 129° | 0.000 |
| 2 | C4-C5-C6-C7 180°; C6-C7-C8-C9 179°; C8-C9-C10-C11 179°; C10-C11-C12-C13 6° | 0.065 |
| 3 | C4-C5-C6-C7 -178°; C6-C7-C8-C9 -180°; C8-C9-C10-C11 -25°; C10-C11-C12-C13 130° | 0.136 |
| 4 | C4-C5-C6-C7 178°; C6-C7-C8-C9 16°; C8-C9-C10-C11 179°; C10-C11-C12-C13 -111° | 0.217 |

Cc1ccc(/C=C/C=C/C=C\C2CCC2)cc1:

| conformer | shape | ΔE (eV) |
| --- | --- | --- |
| 1 | C4-C5-C6-C7 -175°; C6-C7-C8-C9 -179°; C8-C9-C10-C11 -179°; C10-C11-C12-C13 124° | 0.000 |
| 2 | C4-C5-C6-C7 -10°; C6-C7-C8-C9 178°; C8-C9-C10-C11 178°; C10-C11-C12-C13 128° | 0.002 |
| 3 | C4-C5-C6-C7 178°; C6-C7-C8-C9 -179°; C8-C9-C10-C11 180°; C10-C11-C12-C13 -175° | 0.076 |
| 4 | C4-C5-C6-C7 3°; C6-C7-C8-C9 -179°; C8-C9-C10-C11 -179°; C10-C11-C12-C13 54° | 0.110 |
| 5 | C4-C5-C6-C7 179°; C6-C7-C8-C9 180°; C8-C9-C10-C11 -36°; C10-C11-C12-C13 108° | 0.119 |

Cc1ccc(/C=C/C=C\C=C\C2CCC2)cc1:

| conformer | shape | ΔE (eV) |
| --- | --- | --- |
| 1 | C4-C5-C6-C7 -9°; C6-C7-C8-C9 179°; C8-C9-C10-C11 -180°; C10-C11-C12-C13 -127° | 0.000 |
| 2 | C4-C5-C6-C7 175°; C6-C7-C8-C9 180°; C8-C9-C10-C11 -179°; C10-C11-C12-C13 118° | 0.017 |
| 3 | C4-C5-C6-C7 7°; C6-C7-C8-C9 -179°; C8-C9-C10-C11 -179°; C10-C11-C12-C13 -131° | 0.047 |
| 4 | C4-C5-C6-C7 176°; C6-C7-C8-C9 179°; C8-C9-C10-C11 -180°; C10-C11-C12-C13 104° | 0.065 |
| 5 | C4-C5-C6-C7 -13°; C6-C7-C8-C9 178°; C8-C9-C10-C11 -179°; C10-C11-C12-C13 51° | 0.084 |